# Calculated geometry and vibrations of CC(C)(C)c1cccnc1F, C9H12FN (gas phase, Å, at the energy minimum)

23
CC(C)(C)c1cccnc1F
H 0.9927 0.7938 -2.7115
H -2.2479 0.5303 -0.8691
H 0.9778 2.2520 -0.0639
C 0.2128 -1.9990 2.6046
H 1.0300 -0.8725 -2.1320
H 0.2800 -2.6876 3.4351
H -0.7811 2.3231 0.1376
C -0.0292 -1.7374 0.3767
C -1.4282 0.2712 -1.5399
H -1.5460 -0.7651 -1.8452
H 2.0326 0.3566 -1.3527
C -0.0763 0.5143 -0.8580
F -0.1873 -2.3481 -0.8067
C 1.0660 0.1681 -1.8211
H 0.4190 -0.2204 3.7804
H 0.2574 1.2658 1.8070
H -0.0604 2.5757 -1.4490
C 0.0224 2.0022 -0.5261
C 0.0308 -0.3354 0.4015
N 0.0535 -2.5503 1.3939
H -1.5053 0.8998 -2.4281
C 0.2897 -0.6335 2.7913
C 0.1971 0.1962 1.6753

Frequencies (harmonic, cm-1): 78, 110, 205, 215, 251, 260, 299, 338, 342, 346, 398, 402, 512, 514, 551, 588, 593, 695, 789, 815, 836, 884, 950, 958, 964, 967, 996, 1047, 1060, 1082, 1119, 1157, 1231, 1247, 1271, 1287, 1313, 1321, 1402, 1402, 1431, 1464, 1488, 1489, 1499, 1500, 1515, 1517, 1533, 1620, 1647, 3031, 3035, 3038, 3104, 3106, 3109, 3114, 3143, 3145, 3190, 3208, 3222
Zero-point energy: 121.4 kcal/mol
Entropy at 298.15 K (vibrations below 60 cm^-1 counted as 60): 408.2 J/(mol K)
Rotational constants (GHz): 1.818, 0.958, 0.727